Bond dissociation enthalpies, computed (isolated molecules, 298.15 K, ±0.5 kcal/mol)

C=COC(Cl)C=CS(C)=O

bond: radicals formed | bond dissociation enthalpy (kcal/mol)
C-O: C=C[O] + CS(=O)C=C[CH]Cl | 49.9
C-S: C=COC(Cl)C=C[S]=O + methyl radical, [CH3] | 51.4
C-S: [CH]=CC(Cl)OC=C + C[S]=O | 65.3
C-Cl: C=CO[CH]C=CS(C)=O + chlorine atom, [Cl] | 66.8
C-H: C=CO[C](Cl)C=CS(C)=O + hydrogen atom, [H] | 84.3
C-C: C=CO[CH]Cl + [CH]=CS(C)=O | 99.5
C-O: vinyl radical, [CH]=C + CS(=O)C=CC([O])Cl | 101.1
C-H: [CH2]S(=O)C=CC(Cl)OC=C + hydrogen atom, [H] | 102.5
C-H: C=COC(Cl)C=[C]S(C)=O + hydrogen atom, [H] | 110.2
C-H: C=[C]OC(Cl)C=CS(C)=O + hydrogen atom, [H] | 110.4
C-H: C=COC(Cl)[C]=CS(C)=O + hydrogen atom, [H] | 111.7
C-H: [CH]=COC(Cl)C=CS(C)=O + hydrogen atom, [H] | 113.1

C=COC(F)C=CO

C-O: C=C[O] + OC=C[CH]F | 57.3
O-H: C=COC(F)C=C[O] + hydrogen atom, [H] | 87.9
C-H: C=CO[C](F)C=CO + hydrogen atom, [H] | 89.4
C-O: vinyl radical, [CH]=C + [O]C(F)C=CO | 97.3
C-F: C=CO[CH]C=CO + fluorine atom, [F] | 101.6
C-C: C=CO[CH]F + [CH]=CO | 106.1
C-H: C=[C]OC(F)C=CO + hydrogen atom, [H] | 111.1
C-H: C=COC(F)C=[C]O + hydrogen atom, [H] | 111.2
C-O: [CH]=CC(F)OC=C + hydroxyl radical, [OH] | 111.9
C-H: [CH]=COC(F)C=CO + hydrogen atom, [H] | 114.2
C-H: C=COC(F)[C]=CO + hydrogen atom, [H] | 115.3

C=COC(F)C=C[SiH3]

C-O: C=C[O] + F[CH]C=C[SiH3] | 55.6
C-H: C=CO[C](F)C=C[SiH3] + hydrogen atom, [H] | 86.8
Si-H: C=COC(F)C=C[SiH2] + hydrogen atom, [H] | 90.6
C-Si: [CH]=CC(F)OC=C + [SiH3] | 97.6
C-O: vinyl radical, [CH]=C + [O]C(F)C=C[SiH3] | 98.1
C-C: C=CO[CH]F + [CH]=C[SiH3] | 99.9
C-F: C=CO[CH]C=C[SiH3] + fluorine atom, [F] | 100.3
C-H: C=COC(F)C=[C][SiH3] + hydrogen atom, [H] | 103.9
C-H: C=COC(F)[C]=C[SiH3] + hydrogen atom, [H] | 109.4
C-H: C=[C]OC(F)C=C[SiH3] + hydrogen atom, [H] | 110.6
C-H: [CH]=COC(F)C=C[SiH3] + hydrogen atom, [H] | 113.5

C=COC(N)C=CCN

C-O: C=C[O] + N[CH]C=CCN | 49.8
C-N: [CH2]C=CC(N)OC=C + amino radical, [NH2] | 71.3
C-H: C=COC(N)C=C[CH]N + hydrogen atom, [H] | 75.6
C-N: C=CO[CH]C=CCN + amino radical, [NH2] | 75.7
C-H: C=CO[C](N)C=CCN + hydrogen atom, [H] | 83.3
C-C: [CH]=CC(N)OC=C + [CH2]N | 94.5
C-C: C=CO[CH]N + [CH]=CCN | 98.8
C-O: vinyl radical, [CH]=C + NCC=CC(N)[O] | 100.8
N-H: C=COC(N)C=CC[NH] + hydrogen atom, [H] | 101.1
N-H: C=COC([NH])C=CCN + hydrogen atom, [H] | 103.1
C-H: C=[C]OC(N)C=CCN + hydrogen atom, [H] | 107.2
C-H: C=COC(N)C=[C]CN + hydrogen atom, [H] | 109.3
C-H: C=COC(N)[C]=CCN + hydrogen atom, [H] | 110.5
C-H: [CH]=COC(N)C=CCN + hydrogen atom, [H] | 111.8